## Conformers of C=C(CO/C=C\C(F)(F)F)OC(F)(F)F (computed, gas phase, atoms numbered as in the SMILES, hydrogens last, ±0.1 kcal/mol)

conformer: shape | relative energy (kcal/mol)
1: C1-C2-C3-O4 -6°; C2-C3-O4-C5 -81°; C3-O4-C5-C6 165°; C5-C6-C7-F8 -58°; C1-C2-O11-C12 -4° | 0.00
2: C1-C2-C3-O4 113°; C2-C3-O4-C5 87°; C3-O4-C5-C6 -172°; C5-C6-C7-F8 -107°; C1-C2-O11-C12 -10° | 1.22
3: C1-C2-C3-O4 -113°; C2-C3-O4-C5 -88°; C3-O4-C5-C6 172°; C5-C6-C7-F8 119°; C1-C2-O11-C12 5° | 1.27
4: C1-C2-C3-O4 -2°; C2-C3-O4-C5 177°; C3-O4-C5-C6 176°; C5-C6-C7-F8 -117°; C1-C2-O11-C12 1° | 1.41
5: C1-C2-C3-O4 -118°; C2-C3-O4-C5 70°; C3-O4-C5-C6 -176°; C5-C6-C7-F8 113°; C1-C2-O11-C12 7° | 1.53